Conformers, computed (isolated molecules, atoms numbered as in the SMILES, hydrogens last, machine-learned potential, ±0.1 kcal/mol)

NNc1nc(C=O)ns1

conformer: shape, ΔE (kcal/mol)
1: H10-N1-N2-C3 -100°; N1-N2-C3-N4 167°; N4-C5-C6-O7 -1°, 0.00
2: H10-N1-N2-C3 -80°; N1-N2-C3-N4 12°; N4-C5-C6-O7 -1°, 0.56
3: H10-N1-N2-C3 -99°; N1-N2-C3-N4 167°; N4-C5-C6-O7 -179°, 1.38
4: H10-N1-N2-C3 -79°; N1-N2-C3-N4 12°; N4-C5-C6-O7 180°, 2.19

O=C(CC(F)(F)F)/N=C\c1ccncc1

1: O1-C2-C3-C4 107°; C2-C3-C4-F5 -177°; O1-C2-N8-C9 -82°; N8-C9-C10-C11 -156°, 0.00
2: O1-C2-C3-C4 -110°; C2-C3-C4-F5 -64°; O1-C2-N8-C9 83°; N8-C9-C10-C11 -30°, 0.02
3: O1-C2-C3-C4 10°; C2-C3-C4-F5 59°; O1-C2-N8-C9 -95°; N8-C9-C10-C11 -161°, 0.25
4: O1-C2-C3-C4 -70°; C2-C3-C4-F5 -58°; O1-C2-N8-C9 -92°; N8-C9-C10-C11 -154°, 1.67

CO[C@H]1O[C@H]1C(C)=O

1: C1-O2-C3-O4 81°; O4-C5-C6-C7 6°, 0.00
2: C1-O2-C3-O4 -165°; O4-C5-C6-C7 1°, 1.39
3: C1-O2-C3-O4 75°; O4-C5-C6-C7 166°, 3.09

CO[C@H]1O[C@@H]1C(C)=O

1: C1-O2-C3-O4 81°; O4-C5-C6-C7 -15°, 0.00
2: C1-O2-C3-O4 80°; O4-C5-C6-C7 156°, 1.31
3: C1-O2-C3-O4 -165°; O4-C5-C6-C7 -13°, 1.61